## Reaction energies (computed, isolated molecules, 298.15 K, from a machine-learned potential, ±0.02 eV)

reaction: type | heat of reaction (eV)
Sc1cc(Br)on1 + hydrogen chloride (Cl) -> Sc1cc(Cl)on1 + hydrogen bromide (Br): exchange of bromine for chlorine | 0.036
Sc1cc(Br)on1 + chlorine (ClCl) -> Sc1noc(Br)c1Cl + hydrogen chloride (Cl): chlorination of the aromatic ring | -1.051
Sc1cc(Br)on1 + nitric acid (O[N+](=O)[O-]) -> O=[N+]([O-])c1c(S)noc1Br + water (O): nitration of the aromatic ring with nitric acid | -0.950